Enthalpies of isomers, computed (isolated molecules, 298.15 K, ±0.2 kcal/mol)

**C10H16OSi**

isomer: ΔH relative to the lowest isomer listed (kcal/mol)
C#C/C=C\OCC(=C)[Si](C)(C)C: 0.1
C#C/C=C/OCC(=C)[Si](C)(C)C: 0.0

**C10H10F2O**

FC(F)CO/C=C\c1ccccc1: 0.5
FC(F)CO/C=C/c1ccccc1: 0.0